Reaction enthalpies from bond strengths, calculated (isolated molecules, 298.15 K, bond dissociation enthalpies in kJ/mol, from a machine-learned potential, ±2 kJ/mol):

[N-]=[N+]=NCCl + CCl -> CCN=[N+]=[N-] + ClCl; broken C-Cl in [N-]=[N+]=NCCl 314, C-Cl in CCl 350; formed C-C in CCN=[N+]=[N-] 343, Cl-Cl in ClCl 242; ΔH 664 - 585 = 79 kJ/mol

[N-]=[N+]=NCN + CCl -> CCN=[N+]=[N-] + NCl; broken C-N in [N-]=[N+]=NCN 337, C-Cl in CCl 350; formed C-C in CCN=[N+]=[N-] 343, N-Cl in NCl 256; ΔH 687 - 599 = 88 kJ/mol

[N-]=[N+]=NCOc1ccccc1 + C -> CC(N=[N+]=[N-])Oc1ccccc1 + [H][H]; broken C-H in [N-]=[N+]=NCOc1ccccc1 384, C-H in C 438; formed C-C in CC(N=[N+]=[N-])Oc1ccccc1 357, H-H in [H][H] 435; ΔH 822 - 792 = 30 kJ/mol

[N-]=[N+]=NCc1ccc(F)cc1 + C -> Cc1ccc(CN=[N+]=[N-])cc1 + F; broken C-F in [N-]=[N+]=NCc1ccc(F)cc1 529, C-H in C 438; formed C-C in Cc1ccc(CN=[N+]=[N-])cc1 433, F-H in F 570; ΔH 967 - 1003 = -36 kJ/mol